Conformers (calculated, gas phase, atoms numbered as in the SMILES, hydrogens last, ±0.4 kJ/mol):

**CC(C)(C)c1ccccc1C[C@@]12COCC[C@@H]1CCS2**

conformer: shape, energy above the lowest (kJ/mol)
1: C1-C2-C5-C6 -1°; C9-C10-C11-C12 62°; C10-C11-C12-C13 35°; C11 on C12 equatorial; S20 on C12 axial; C18 on C17 equatorial, 0.0
2: C1-C2-C5-C6 111°; C9-C10-C11-C12 80°; C10-C11-C12-C13 -100°; C11 on C12 axial; S20 on C12 equatorial; C18 on C17 axial, 2.2
3: C1-C2-C5-C6 121°; C9-C10-C11-C12 -71°; C10-C11-C12-C13 -169°; C11 on C12 equatorial; S20 on C12 axial; C18 on C17 equatorial, 2.2
4: C1-C2-C5-C6 -114°; C9-C10-C11-C12 -71°; C10-C11-C12-C13 -49°; C11 on C12 equatorial; S20 on C12 axial; C18 on C17 equatorial, 5.2
5: C1-C2-C5-C6 173°; C9-C10-C11-C12 87°; C10-C11-C12-C13 -180°; C11 on C12 equatorial; S20 on C12 axial; C18 on C17 equatorial, 9.9

**CC(C)(C)c1ccccc1C[C@@]12COCC[C@H]1CCS2**

1: C1-C2-C5-C6 -113°; C9-C10-C11-C12 46°; C10-C11-C12-C13 44°; C11 on C12 axial; S20 on C12 equatorial; C18 on C17 equatorial, 0.0
2: C1-C2-C5-C6 109°; C9-C10-C11-C12 -27°; C10-C11-C12-C13 86°; C11 on C12 axial; S20 on C12 equatorial; C18 on C17 equatorial, 6.4
3: C1-C2-C5-C6 54°; C9-C10-C11-C12 71°; C10-C11-C12-C13 46°; C11 on C12 axial; S20 on C12 equatorial; C18 on C17 equatorial, 6.9
4: C1-C2-C5-C6 -6°; C9-C10-C11-C12 87°; C10-C11-C12-C13 153°; C11 on C12 axial; S20 on C12 equatorial; C18 on C17 equatorial, 14.8
5: C1-C2-C5-C6 -175°; C9-C10-C11-C12 -68°; C10-C11-C12-C13 -165°; C11 on C12 axial; S20 on C12 equatorial; C18 on C17 equatorial, 15.3

**CC(C)(C)c1ccnnc1Br**

1: C1-C2-C5-C6 0°, 0.0
2: C1-C2-C5-C6 180°, 17.1

**CC(=O)O/N=C/[S@@](C)=O**

1: C1-C2-O4-N5 -177°; C2-O4-N5-C6 -179°; N5-C6-S7-C8 26°, 0.0
2: C1-C2-O4-N5 178°; C2-O4-N5-C6 178°; N5-C6-S7-C8 105°, 2.0
3: C1-C2-O4-N5 -1°; C2-O4-N5-C6 178°; N5-C6-S7-C8 23°, 5.0
4: C1-C2-O4-N5 2°; C2-O4-N5-C6 -179°; N5-C6-S7-C8 59°, 6.5
5: C1-C2-O4-N5 -1°; C2-O4-N5-C6 180°; N5-C6-S7-C8 -122°, 6.9

**CC(=O)O/N=C\[S@@](C)=O**

1: C1-C2-O4-N5 -3°; C2-O4-N5-C6 175°; N5-C6-S7-C8 77°, 0.0
2: C1-C2-O4-N5 -178°; C2-O4-N5-C6 178°; N5-C6-S7-C8 78°, 2.1
3: C1-C2-O4-N5 180°; C2-O4-N5-C6 174°; N5-C6-S7-C8 -180°, 14.2

**O/N=C/CSc1nnon1**

1: H11-O1-N2-C3 180°; N2-C3-C4-S5 111°; C3-C4-S5-C6 75°; C4-S5-C6-N7 179°, 0.0
2: H11-O1-N2-C3 180°; N2-C3-C4-S5 -112°; C3-C4-S5-C6 -168°; C4-S5-C6-N7 178°, 3.7
3: H11-O1-N2-C3 -179°; N2-C3-C4-S5 111°; C3-C4-S5-C6 76°; C4-S5-C6-N7 2°, 3.8
4: H11-O1-N2-C3 180°; N2-C3-C4-S5 117°; C3-C4-S5-C6 -68°; C4-S5-C6-N7 -41°, 3.9
5: H11-O1-N2-C3 -180°; N2-C3-C4-S5 -110°; C3-C4-S5-C6 -166°; C4-S5-C6-N7 -3°, 8.1